Computed enthalpies of isomers (gas phase, 298.15 K, ±1 kJ/mol)

C11H12O2:

isomer	ΔH relative to the lowest isomer listed (kJ/mol)
Cc1ccc(CC(=O)/C=C/O)cc1	34
Cc1ccc(CC(=O)/C=C\O)cc1	0

C11H13NO3S:

isomer	ΔH relative to the lowest isomer listed (kJ/mol)
Cc1ccc(/C=N\C(=O)CS(C)(=O)=O)cc1	13
Cc1ccc(/C=N/C(=O)CS(C)(=O)=O)cc1	0

C18H36O2Si:

isomer	ΔH relative to the lowest isomer listed (kJ/mol)
C[C@@H]1CO[C@@H]2CCO[C@@H](C(C)(C)C)C[C@@H]2[C@@]1(C)[Si](C)(C)C	30
C[C@@H]1CO[C@H]2CCO[C@@H](C(C)(C)C)C[C@@H]2[C@@]1(C)[Si](C)(C)C	7
C[C@@H]1CO[C@@H]2CCO[C@@H](C(C)(C)C)C[C@H]2[C@@]1(C)[Si](C)(C)C	2
C[C@@H]1CO[C@H]2CCO[C@@H](C(C)(C)C)C[C@H]2[C@@]1(C)[Si](C)(C)C	0

C8H15N:

isomer	ΔH relative to the lowest isomer listed (kJ/mol)
N[C@@H]1CCC[C@@H]1C1CC1	2
N[C@@H]1CCC[C@H]1C1CC1	0

C12H19N3O6:

isomer	ΔH relative to the lowest isomer listed (kJ/mol)
NC[C@@H]1N[C@H](C(=O)C2([N+](=O)[O-])CCOCC2)[C@@H](C=O)[C@@H]1O	13
NC[C@@H]1N[C@@H](C(=O)C2([N+](=O)[O-])CCOCC2)[C@H](C=O)[C@H]1O	2
NC[C@@H]1N[C@@H](C(=O)C2([N+](=O)[O-])CCOCC2)[C@@H](C=O)[C@H]1O	2
NC[C@@H]1N[C@@H](C(=O)C2([N+](=O)[O-])CCOCC2)[C@@H](C=O)[C@@H]1O	0

C7H13NO2:

isomer	ΔH relative to the lowest isomer listed (kJ/mol)
C=CC/N=C(/COC)OC	12
C=CC/N=C(\COC)OC	0